Enthalpies of isomers, computed (isolated molecules, 298.15 K, machine-learned potential, ±0.2 kcal/mol):

C10H21NS:

isomer: ΔH relative to the lowest isomer listed (kcal/mol)
- CC[C@@H]1NC[C@@H](C(C)(C)C)CS1: 0.0
- CC[C@@H]1NC[C@H](C(C)(C)C)CS1: 2.0

C11H16F2:

- C=C[C@H](C[C@H](C=C)C(F)F)C1CC1: 0.0
- C=C[C@@H](C[C@H](C=C)C1CC1)C(F)F: 0.2

C9H10O3S:

- CO[C@@H]1COC(=O)[C@H]1c1cccs1: 0.0
- CO[C@@H]1COC(=O)[C@@H]1c1cccs1: 0.5